Bond dissociation enthalpy by substituent, calculated (gas phase, 298.15 K, from a machine-learned potential, ±1.9 kJ/mol):

substituent: molecule; product; bond dissociation enthalpy (kJ/mol)
cyclopropyl: C=C(C)CC(N)(O)C1CC1; C=C(C)C[C](O)C1CC1 + [NH2]; 359.8
H: C=C(C)CC(N)O; C=C(C)C[CH]O + [NH2]; 368.5
2-hydroxyethyl: C=C(C)CC(N)(O)CCO; C=C(C)C[C](O)CCO + [NH2]; 371.2
methoxymethyl: C=C(C)CC(N)(O)COC; C=C(C)C[C](O)COC + [NH2]; 372.4
bromo: C=C(C)CC(N)(O)Br; C=C(C)C[C](O)Br + [NH2]; 372.5